# Heats of reaction (calculated, isolated molecules, 298.15 K, ±0.8 kcal/mol)

reaction: type | reaction enthalpy (kcal/mol) | ΔG (kcal/mol)
CNC1CCCCC1S + ClCl → CNC1CCC(Cl)CC1S + Cl: chlorination of a saturated carbon | -31.4 | -31.4
CNC1CCCCC1S + ClCl → CNC1CCCC(Cl)C1S + Cl: chlorination of a saturated carbon | -31.0 | -30.6
NC(=O)CC#CC1CO1 + [H][H] → NC(=O)CC=CC1CO1: hydrogenation of the C#C bond to C=C | -41.3 | -31.1
NC(=O)CC#CC1CO1 + ClCl → NC(=O)CC#CC1OC1Cl + Cl: chlorination of a saturated carbon | -29.9 | -29.3
NC(=O)CC#CC1CO1 + ClCl → NC(=O)C(Cl)C#CC1CO1 + Cl: chlorination of a saturated carbon | -22.4 | -21.9
NC(=O)CC#CC1CO1 + O → NC(=O)CC#CC(O)CO: opening of the epoxide with water | -24.3 | -12.9
COC(=O)C1CN(C(C)=O)CCO1 + ClCl → CC(=O)N1CCOC(C(=O)OCCl)C1 + Cl: chlorination of a saturated carbon | -27.9 | -27.1
COC(=O)C1CN(C(C)=O)CCO1 + C → CC + COC(=O)C1CN(C=O)CCO1: exchange of groups with methane | 6.2 | 5.8
COC(=O)C1CN(C(C)=O)CCO1 + ClCl → COC(=O)C1(Cl)CN(C(C)=O)CCO1 + Cl: chlorination of a saturated carbon | -32.1 | -31.1
COC(=O)C1CN(C(C)=O)CCO1 + O → CC(=O)N1CCOC(C(=O)O)C1 + CO: hydrolysis of the C(=O)-O bond | 3.4 | 2.2
NC(=O)c1cccc(CO)c1C(=O)O + ClCl → NC(=O)c1cccc(C(O)Cl)c1C(=O)O + Cl: chlorination of a saturated carbon | -32.7 | -31.8
NC(=O)c1cccc(CO)c1C(=O)O + O[N+](=O)[O-] → NC(=O)c1ccc([N+](=O)[O-])c(CO)c1C(=O)O + O: nitration of the aromatic ring with nitric acid | -23.6 | -22.2
NC(=O)c1cccc(CO)c1C(=O)O → NC(=O)c1cccc(CO)c1 + O=C=O: loss of carbon dioxide | -7.5 | -19.5
NC(=O)c1cccc(CO)c1C(=O)O + ClCl → NC(=O)c1c(Cl)ccc(CO)c1C(=O)O + Cl: chlorination of the aromatic ring | -26.9 | -25.9
Cc1ccc(-c2ccc(OC(F)(F)F)o2)cc1 + ClCl → FC(F)(F)Oc1ccc(-c2ccc(CCl)cc2)o1 + Cl: chlorination of a saturated carbon | -26.3 | -25.1
Cc1ccc(-c2ccc(OC(F)(F)F)o2)cc1 + O[N+](=O)[O-] → Cc1ccc(-c2ccc(OC(F)(F)F)o2)c([N+](=O)[O-])c1 + O: nitration of the aromatic ring with nitric acid | -24.6 | -22.8
Cc1ccc(-c2ccc(OC(F)(F)F)o2)cc1 + ClCl → Cc1ccc(-c2ccc(OC(F)(F)F)o2)cc1Cl + Cl: chlorination of the aromatic ring | -29.2 | -28.0
Cc1ccc(-c2ccc(OC(F)(F)F)o2)cc1 + ClCl → Cc1ccc(-c2oc(OC(F)(F)F)cc2Cl)cc1 + Cl: chlorination of the aromatic ring | -25.5 | -24.8